Conformers, computed (isolated molecules, atoms numbered as in the SMILES, hydrogens last, from a machine-learned potential, ±0.4 kJ/mol):

**C1CC[C@@H]2CCO[C@H]2CSC1**

conformer	shape	relative energy (kJ/mol)
1	differs in other angles	0.00
2	differs in other angles	5.44
3	differs in other angles	17.58
4	differs in other angles	19.07

**C=C(C)C/N=C/CC(=O)O**

conformer	shape	relative energy (kJ/mol)
1	C1-C2-C4-N5 -123°; C2-C4-N5-C6 119°; N5-C6-C7-C8 -5°; C6-C7-C8-O9 -175°; C7-C8-O10-H21 -3°; hydrogen bond O10-H···N5 1.73 Å	0.00
2	C1-C2-C4-N5 -5°; C2-C4-N5-C6 116°; N5-C6-C7-C8 2°; C6-C7-C8-O9 179°; C7-C8-O10-H21 0°; hydrogen bond O10-H···N5 1.73 Å	0.19
3	C1-C2-C4-N5 121°; C2-C4-N5-C6 -118°; N5-C6-C7-C8 133°; C6-C7-C8-O9 5°; C7-C8-O10-H21 -179°	5.53
4	C1-C2-C4-N5 120°; C2-C4-N5-C6 -122°; N5-C6-C7-C8 -129°; C6-C7-C8-O9 -15°; C7-C8-O10-H21 179°	6.04